Conformers (computed, gas phase, atoms numbered as in the SMILES, hydrogens last, ±0.4 kJ/mol):

C[C@@H]1CCC[C@@H]2N[C@H](C#Cc3ccccc3)C[C@@H]2C1

conformer: shape, ΔE (kJ/mol)
- 1: differs in other angles, 0.0
- 2: differs in other angles, 9.6
- 3: differs in other angles, 10.6
- 4: differs in other angles, 10.7
- 5: differs in other angles, 11.8

C=CC[C@@H](Br)OC

- 1: C1-C2-C3-C4 -116°; C2-C3-C4-Br5 174°; C3-C4-O6-C7 169°, 0.0
- 2: C1-C2-C3-C4 113°; C2-C3-C4-Br5 63°; C3-C4-O6-C7 169°, 1.1
- 3: C1-C2-C3-C4 125°; C2-C3-C4-Br5 -67°; C3-C4-O6-C7 169°, 3.4
- 4: C1-C2-C3-C4 116°; C2-C3-C4-Br5 170°; C3-C4-O6-C7 169°, 3.4
- 5: C1-C2-C3-C4 -123°; C2-C3-C4-Br5 65°; C3-C4-O6-C7 170°, 3.7

N#C[C@@](O)(CO)CCCO

- 1: C2-C3-O4-H11 -69°; C2-C3-C5-O6 56°; C3-C5-O6-H14 -72°; C2-C3-C7-C8 52°; C3-C7-C8-C9 74°; hydrogen bond O4-H···O10 1.77 Å, 0.0
- 2: C2-C3-O4-H11 -56°; C2-C3-C5-O6 62°; C3-C5-O6-H14 -75°; C2-C3-C7-C8 80°; C3-C7-C8-C9 -54°; hydrogen bond O4-H···O10 1.89 Å, 1.1
- 3: C2-C3-O4-H11 158°; C2-C3-C5-O6 -176°; C3-C5-O6-H14 -85°; C2-C3-C7-C8 -61°; C3-C7-C8-C9 -118°; hydrogen bond O4-H···O6 2.24 Å; hydrogen bond O6-H···O10 1.94 Å, 5.0
- 4: C2-C3-O4-H11 -56°; C2-C3-C5-O6 66°; C3-C5-O6-H14 -161°; C2-C3-C7-C8 80°; C3-C7-C8-C9 -55°; hydrogen bond O4-H···O10 1.89 Å, 5.9

CC(=O)NCNS(=O)(=O)c1cccc(C(N)=O)c1

- 1: C1-C2-N4-C5 -170°; C2-N4-C5-N6 72°; N4-C5-N6-S7 57°; C5-N6-S7-O8 21°; N6-S7-C10-C11 153°; hydrogen bond N16-H···O3 2.03 Å, 0.0
- 2: C1-C2-N4-C5 -172°; C2-N4-C5-N6 109°; N4-C5-N6-S7 -101°; C5-N6-S7-O8 -163°; N6-S7-C10-C11 86°; hydrogen bond N16-H···O3 1.98 Å, 3.5
- 3: C1-C2-N4-C5 -177°; C2-N4-C5-N6 57°; N4-C5-N6-S7 75°; C5-N6-S7-O8 49°; N6-S7-C10-C11 112°, 3.9
- 4: C1-C2-N4-C5 -180°; C2-N4-C5-N6 74°; N4-C5-N6-S7 -173°; C5-N6-S7-O8 172°; N6-S7-C10-C11 -132°; hydrogen bond N16-H···O3 2.07 Å, 7.5
- 5: C1-C2-N4-C5 -171°; C2-N4-C5-N6 66°; N4-C5-N6-S7 72°; C5-N6-S7-O8 -16°; N6-S7-C10-C11 85°, 14.4

CC[C@@H](O)[C@H](O)c1ccc(C(F)(F)F)cc1

- 1: C1-C2-C3-O4 60°; C2-C3-O4-H23 171°; C2-C3-C5-O6 -176°; C3-C5-O6-H25 173°; C3-C5-C7-C8 -105°; hydrogen bond O4-H···O6 2.17 Å, 0.0
- 2: C1-C2-C3-O4 61°; C2-C3-O4-H23 -70°; C2-C3-C5-O6 -176°; C3-C5-O6-H25 44°; C3-C5-C7-C8 81°; hydrogen bond O6-H···O4 2.12 Å, 2.1
- 3: C1-C2-C3-O4 -62°; C2-C3-O4-H23 172°; C2-C3-C5-O6 -178°; C3-C5-O6-H25 174°; C3-C5-C7-C8 -109°; hydrogen bond O4-H···O6 2.18 Å, 2.3
- 4: C1-C2-C3-O4 -58°; C2-C3-O4-H23 -68°; C2-C3-C5-O6 -178°; C3-C5-O6-H25 44°; C3-C5-C7-C8 -103°; hydrogen bond O6-H···O4 2.13 Å, 5.5
- 5: C1-C2-C3-O4 149°; C2-C3-O4-H23 171°; C2-C3-C5-O6 -177°; C3-C5-O6-H25 172°; C3-C5-C7-C8 -105°; hydrogen bond O4-H···O6 2.18 Å, 5.9

N[C@@H]1CC[C@@H](Br)C[C@@H]1[C@@H](F)Cl

- 1: H12-N1-C2-C3 -45°; C7-C8-C9-F10 62°; N1 on C2 axial; Br6 on C5 axial; C9 on C8 equatorial, 0.0
- 2: H12-N1-C2-C3 -49°; C7-C8-C9-F10 -55°; N1 on C2 equatorial; Br6 on C5 equatorial; C9 on C8 axial, 7.3
- 3: H12-N1-C2-C3 74°; C7-C8-C9-F10 59°; N1 on C2 axial; Br6 on C5 axial; C9 on C8 equatorial, 7.5
- 4: H12-N1-C2-C3 -172°; C7-C8-C9-F10 -177°; N1 on C2 axial; Br6 on C5 axial; C9 on C8 equatorial, 11.3
- 5: H12-N1-C2-C3 177°; C7-C8-C9-F10 -61°; N1 on C2 equatorial; Br6 on C5 equatorial; C9 on C8 axial, 13.6